Calculated geometry and vibrations of CCO[C@]1(S(N)(=O)=O)CCc2c(OC)nc(C)nc2[C@@H]1S, C12H19N3O4S2 (isolated molecules, Å, at the energy minimum):

Frequencies (harmonic, cm-1): 25, 41, 47, 50, 67, 99, 117, 128, 136, 155, 172, 176, 189, 206, 227, 236, 240, 244, 249, 269, 283, 300, 309, 340, 350, 356, 396, 421, 451, 462, 492, 525, 557, 565, 599, 623, 652, 663, 685, 729, 749, 765, 790, 817, 823, 867, 887, 893, 935, 970, 990, 1008, 1014, 1036, 1049, 1067, 1086, 1115, 1130, 1136, 1151, 1164, 1185, 1186, 1196, 1200, 1224, 1244, 1248, 1265, 1291, 1312, 1328, 1366, 1378, 1395, 1401, 1408, 1413, 1425, 1435, 1465, 1483, 1489, 1491, 1492, 1495, 1502, 1508, 1509, 1510, 1543, 1610, 1623, 1637, 2715, 3045, 3048, 3050, 3055, 3060, 3063, 3091, 3094, 3098, 3123, 3124, 3132, 3136, 3145, 3167, 3176, 3485, 3611
Zero-point energy: 837 kJ/mol
Entropy at 298.15 K (vibrations below 60 cm^-1 counted as 60): 643.1 J/(mol K)
Rotational constants (GHz): 0.445, 0.183, 0.161

40
CCO[C@]1(S(N)(=O)=O)CCc2c(OC)nc(C)nc2[C@@H]1S
C -2.291 -4.171 0.249
O 3.781 2.019 -0.432
C 1.229 -0.866 0.422
H -1.578 -4.675 0.893
C -0.155 -1.227 -0.068
H 0.857 3.050 3.110
N -2.623 -2.050 -0.854
H 3.753 1.500 2.108
H 2.194 3.156 0.983
S 1.367 -1.175 2.221
C -0.897 -0.382 -0.861
C 1.141 0.963 -1.292
C -2.172 -0.867 -1.209
C -4.229 -0.554 -2.304
C -1.789 -2.810 -0.117
O 3.957 -0.459 -0.601
N 4.007 0.665 1.597
H -4.134 -1.458 -2.900
C 0.401 3.370 2.175
H -4.813 -0.775 -1.415
H 1.552 0.240 -1.999
S 3.474 0.711 0.059
H 1.533 1.939 -1.569
N -0.587 -2.453 0.296
H 0.697 3.119 0.058
H 1.225 -2.498 2.093
H -0.802 1.743 -0.738
C -0.381 0.938 -1.344
C 1.631 0.582 0.103
H 1.940 -1.524 -0.077
H 3.707 -0.177 2.076
H -2.446 -4.761 -0.654
H -0.720 1.109 -2.365
H 0.407 4.458 2.139
O 1.113 1.386 1.129
C 1.160 2.811 0.997
H -0.631 3.024 2.163
O -2.938 -0.054 -1.944
H -4.690 0.240 -2.880
H -3.252 -4.088 0.753